**Bonds broken and formed, computed (isolated molecules, 298.15 K, bond dissociation enthalpies in kcal/mol, ±0.6 kcal/mol)**

CS(=O)CC(Cl)CCl + S -> CS(=O)CC(S)Cl + CCl; broken C-C in CS(=O)CC(Cl)CCl 84.5, S-H in S 90.9; formed C-S in CS(=O)CC(S)Cl 68.6, C-H in CCl 99.1; ΔH 175.4 - 167.7 = 7.7 kcal/mol

CS(=O)(=O)N1CC(Cc2ccccc2)CC1=O + [H][H] -> c1ccccc1 + CC1CC(=O)N(S(C)(=O)=O)C1; broken C-C in CS(=O)(=O)N1CC(Cc2ccccc2)CC1=O 104.6, H-H in [H][H] 104.1; formed C-H in c1ccccc1 112.6, C-H in CC1CC(=O)N(S(C)(=O)=O)C1 102.1; ΔH 208.7 - 214.7 = -6.0 kcal/mol

Oc1cc(-c2cccs2)ccn1 + Cl -> Oc1cc(Cl)ccn1 + c1ccsc1; broken C-C in Oc1cc(-c2cccs2)ccn1 123.5, Cl-H in Cl 103.0; formed C-Cl in Oc1cc(Cl)ccn1 96.4, C-H in c1ccsc1 117.9; ΔH 226.5 - 214.3 = 12.2 kcal/mol